Conformers, calculated (isolated molecules, atoms numbered as in the SMILES, hydrogens last, ±0.4 kJ/mol):

**CS(=O)(=O)[C@H](N)N1CC[C@H](C(F)(F)F)[C@@H]1CO**

| conformer | shape | energy above the lowest (kJ/mol) |
| --- | --- | --- |
| 1 | C1-S2-C5-N6 -62°; S2-C5-N6-H22 -45°; S2-C5-N7-C8 87°; C9-C10-C11-F12 -176°; C10-C15-C16-O17 -175°; hydrogen bond O17-H···O3 1.99 Å | 0.0 |
| 2 | C1-S2-C5-N6 178°; S2-C5-N6-H22 67°; S2-C5-N7-C8 79°; C9-C10-C11-F12 64°; C10-C15-C16-O17 -177° | 0.7 |
| 3 | C1-S2-C5-N6 179°; S2-C5-N6-H22 71°; S2-C5-N7-C8 80°; C9-C10-C11-F12 176°; C10-C15-C16-O17 174° | 4.0 |
| 4 | C1-S2-C5-N6 42°; S2-C5-N6-H22 55°; S2-C5-N7-C8 -79°; C9-C10-C11-F12 176°; C10-C15-C16-O17 161°; hydrogen bond O17-H···N6 1.89 Å | 8.2 |
| 5 | C1-S2-C5-N6 178°; S2-C5-N6-H22 -48°; S2-C5-N7-C8 72°; C9-C10-C11-F12 60°; C10-C15-C16-O17 -78°; hydrogen bond O17-H···N7 2.12 Å | 8.5 |

**CS(=O)(=O)[C@H](N)N1CC[C@@H](C(F)(F)F)[C@H]1CO**

| conformer | shape | energy above the lowest (kJ/mol) |
| --- | --- | --- |
| 1 | C1-S2-C5-N6 -73°; S2-C5-N6-H22 -59°; S2-C5-N7-C8 56°; C9-C10-C11-F12 -64°; C10-C15-C16-O17 179° | 0.0 |
| 2 | C1-S2-C5-N6 -68°; S2-C5-N6-H22 179°; S2-C5-N7-C8 60°; C9-C10-C11-F12 -175°; C10-C15-C16-O17 -171°; hydrogen bond O17-H···O4 2.09 Å | 0.2 |
| 3 | C1-S2-C5-N6 -64°; S2-C5-N6-H22 178°; S2-C5-N7-C8 58°; C9-C10-C11-F12 -177°; C10-C15-C16-O17 82° | 8.6 |
| 4 | C1-S2-C5-N6 -67°; S2-C5-N6-H22 177°; S2-C5-N7-C8 -148°; C9-C10-C11-F12 -68°; C10-C15-C16-O17 70° | 10.5 |
| 5 | C1-S2-C5-N6 36°; S2-C5-N6-H22 63°; S2-C5-N7-C8 59°; C9-C10-C11-F12 -65°; C10-C15-C16-O17 178° | 12.0 |

**CS(=O)(=O)[C@H](N)N1CC[C@@H](C(F)(F)F)[C@@H]1CO**

| conformer | shape | energy above the lowest (kJ/mol) |
| --- | --- | --- |
| 1 | C1-S2-C5-N6 178°; S2-C5-N6-H22 -51°; S2-C5-N7-C8 79°; C9-C10-C11-F12 55°; C10-C15-C16-O17 -61°; hydrogen bond O17-H···N7 2.24 Å | 0.0 |
| 2 | C1-S2-C5-N6 68°; S2-C5-N6-H22 54°; S2-C5-N7-C8 107°; C9-C10-C11-F12 176°; C10-C15-C16-O17 -57°; hydrogen bond O17-H···O4 2.01 Å | 2.4 |
| 3 | C1-S2-C5-N6 -66°; S2-C5-N6-H22 177°; S2-C5-N7-C8 -87°; C9-C10-C11-F12 55°; C10-C15-C16-O17 -64°; hydrogen bond O17-H···N7 2.24 Å | 11.9 |
| 4 | C1-S2-C5-N6 -64°; S2-C5-N6-H22 -63°; S2-C5-N7-C8 55°; C9-C10-C11-F12 55°; C10-C15-C16-O17 180° | 16.3 |
| 5 | C1-S2-C5-N6 66°; S2-C5-N6-H22 50°; S2-C5-N7-C8 166°; C9-C10-C11-F12 61°; C10-C15-C16-O17 -62°; hydrogen bond N6-H···O3 2.28 Å | 21.4 |

**CS(=O)(=O)[C@H](N)c1cc(OC(F)(F)F)c([N+](=O)[O-])s1**

| conformer | shape | energy above the lowest (kJ/mol) |
| --- | --- | --- |
| 1 | C1-S2-C5-N6 68°; S2-C5-N6-H24 50°; S2-C5-C7-C8 -73°; C8-C9-O10-C11 -3°; C9-O10-C11-F12 -179° | 0.0 |
| 2 | C1-S2-C5-N6 68°; S2-C5-N6-H24 49°; S2-C5-C7-C8 -73°; C8-C9-O10-C11 -80°; C9-O10-C11-F12 -175° | 0.7 |
| 3 | C1-S2-C5-N6 179°; S2-C5-N6-H24 57°; S2-C5-C7-C8 -121°; C8-C9-O10-C11 82°; C9-O10-C11-F12 -65° | 7.6 |
| 4 | C1-S2-C5-N6 -61°; S2-C5-N6-H24 175°; S2-C5-C7-C8 -67°; C8-C9-O10-C11 -1°; C9-O10-C11-F12 -180° | 7.9 |

**CS(=O)(=O)[C@H](N)c1cnncn1**

| conformer | shape | energy above the lowest (kJ/mol) |
| --- | --- | --- |
| 1 | C1-S2-C5-N6 71°; S2-C5-N6-H17 40°; S2-C5-C7-C8 -79° | 0.0 |
| 2 | C1-S2-C5-N6 -177°; S2-C5-N6-H17 -51°; S2-C5-C7-C8 102° | 3.4 |
| 3 | C1-S2-C5-N6 59°; S2-C5-N6-H17 -147°; S2-C5-C7-C8 -62° | 4.5 |
| 4 | C1-S2-C5-N6 -57°; S2-C5-N6-H17 -81°; S2-C5-C7-C8 -75° | 5.6 |

**CS(=O)(=O)[C@H](NC(=O)N1CCC[C@H]1OCCO)c1nc(C=O)co1**

| conformer | shape | energy above the lowest (kJ/mol) |
| --- | --- | --- |
| 1 | C1-S2-C5-N6 -61°; S2-C5-N6-C7 146°; C5-N6-C7-O8 -15°; N6-C7-N9-C10 -177°; C12-C13-O14-C15 -86°; hydrogen bond N6-H···O17 1.95 Å; hydrogen bond O17-H···O3 2.00 Å | 0.0 |
| 2 | C1-S2-C5-N6 -57°; S2-C5-N6-C7 106°; C5-N6-C7-O8 -10°; N6-C7-N9-C10 179°; C12-C13-O14-C15 56°; hydrogen bond N6-H···O14 2.09 Å | 7.0 |
| 3 | C1-S2-C5-N6 -62°; S2-C5-N6-C7 97°; C5-N6-C7-O8 2°; N6-C7-N9-C10 -12°; C12-C13-O14-C15 -178° | 10.6 |
| 4 | C1-S2-C5-N6 53°; S2-C5-N6-C7 121°; C5-N6-C7-O8 -8°; N6-C7-N9-C10 177°; C12-C13-O14-C15 -74°; hydrogen bond N6-H···O14 2.01 Å | 18.9 |